# Electron affinities of radicals (calculated, gas phase, 298.15 K, machine-learned potential, ±0.6 kcal/mol)

radical: anion, electron affinity (kcal/mol)
- [O]CC=NCCl: [O-]CC=NCCl, 59.4
- CN(C)C[N]c1cccc(S(C)(=O)=O)c1: CN(C)C[N-]c1cccc(S(C)(=O)=O)c1, 54.7
- [CH2]S(=O)(=O)c1cccc(NCN(C)C)c1: [CH2-]S(=O)(=O)c1cccc(NCN(C)C)c1, 51.9